# Calculated proton affinities (gas phase, 298.15 K, from a machine-learned potential, ±2 kJ/mol)

## O=CN(CCCO)CCC(=O)O

{"ion_formed": "O=C(O)CCN(C=[OH+])CCCO", "atom": "O", "proton_affinity_kj_per_mol": 938}

## NCC1CCCS1

{"ion_formed": "[NH3+]CC1CCCS1", "atom": "N", "proton_affinity_kj_per_mol": 935}

## CN1CCN(CN)CC1

{"ion_formed": "CN1CC[NH+](CN)CC1", "atom": "N", "proton_affinity_kj_per_mol": 980}
{"ion_formed": "C[NH+]1CCN(CN)CC1", "atom": "N", "proton_affinity_kj_per_mol": 979}
{"ion_formed": "CN1CCN(C[NH3+])CC1", "atom": "N", "proton_affinity_kj_per_mol": 928}

## CC(=O)CC=CC#N

{"ion_formed": "CC(=[OH+])CC=CC#N", "atom": "O", "proton_affinity_kj_per_mol": 816}
{"ion_formed": "CC(=O)CC=CC#[NH+]", "atom": "N", "proton_affinity_kj_per_mol": 805}

## Cc1ncnc(Cl)c1O

{"ion_formed": "Cc1[nH+]cnc(Cl)c1O", "atom": "N", "proton_affinity_kj_per_mol": 898}
{"ion_formed": "Cc1nc[nH+]c(Cl)c1O", "atom": "N", "proton_affinity_kj_per_mol": 878}
{"ion_formed": "Cc1ncnc(Cl)c1[OH2+]", "atom": "O", "proton_affinity_kj_per_mol": 689}

## c1nc2c(o1)NC2

{"ion_formed": "c1[nH+]c2c(o1)NC2", "atom": "N", "proton_affinity_kj_per_mol": 893}
{"ion_formed": "c1nc2c(o1)[NH2+]C2", "atom": "N", "proton_affinity_kj_per_mol": 853}

## CC(C)c1ccc(CN)nn1

{"ion_formed": "CC(C)c1ccc(CN)[nH+]n1", "atom": "N", "proton_affinity_kj_per_mol": 986}
{"ion_formed": "CC(C)c1ccc(CN)n[nH+]1", "atom": "N", "proton_affinity_kj_per_mol": 970}
{"ion_formed": "CC(C)c1ccc(C[NH3+])nn1", "atom": "N", "proton_affinity_kj_per_mol": 948}

## CC(CN)CCO

{"ion_formed": "CC(C[NH3+])CCO", "atom": "N", "proton_affinity_kj_per_mol": 964}

## CS(=O)CCC#N

{"ion_formed": "CS(=[OH+])CCC#N", "atom": "O", "proton_affinity_kj_per_mol": 872}

## NCC1NC(=O)C1OC(F)(F)F

{"ion_formed": "[NH3+]CC1NC(=O)C1OC(F)(F)F", "atom": "N", "proton_affinity_kj_per_mol": 899}
{"ion_formed": "NCC1NC(=[OH+])C1OC(F)(F)F", "atom": "O", "proton_affinity_kj_per_mol": 852}

## FC(F)c1nnc[nH]1

{"ion_formed": "FC(F)c1n[nH+]c[nH]1", "atom": "N", "proton_affinity_kj_per_mol": 886}
{"ion_formed": "FC(F)c1[nH]cn[nH+]1", "atom": "N", "proton_affinity_kj_per_mol": 878}

## FC(F)(F)c1cnoc1

{"ion_formed": "FC(F)(F)c1c[nH+]oc1", "atom": "N", "proton_affinity_kj_per_mol": 803}